Bond lengths and angles of CCCC(=O)COC(C)=O (calculated, gas phase, atoms numbered as in the SMILES, hydrogens last)

{"bond": "C1-C2", "length_angstrom": 1.522}
{"bond": "C2-C3", "length_angstrom": 1.520}
{"bond": "C3-C4", "length_angstrom": 1.510}
{"bond": "C4=O5", "length_angstrom": 1.207}
{"bond": "C4-C6", "length_angstrom": 1.520}
{"bond": "C6-O7", "length_angstrom": 1.415}
{"bond": "O7-C8", "length_angstrom": 1.352}
{"bond": "C8-C9", "length_angstrom": 1.495}
{"bond": "C8=O10", "length_angstrom": 1.203}

{"angle": "C1-C2-C3", "value_degrees": 112.3}
{"angle": "C2-C3-C4", "value_degrees": 113.5}
{"angle": "C3-C4-O5", "value_degrees": 123.6}
{"angle": "C3-C4-C6", "value_degrees": 115.1}
{"angle": "O5-C4-C6", "value_degrees": 121.3}
{"angle": "C4-C6-O7", "value_degrees": 111.9}
{"angle": "C6-O7-C8", "value_degrees": 113.6}
{"angle": "O7-C8-C9", "value_degrees": 111.2}
{"angle": "O7-C8-O10", "value_degrees": 122.8}
{"angle": "C9-C8-O10", "value_degrees": 126.0}